**Deprotonation enthalpies (calculated, isolated molecules, 298.15 K, machine-learned potential, ±0.7 kcal/mol)**

CC(CC(F)c1cc(C(F)F)ncn1)c1ccc(C=NO)cc1

| ion formed | atom | deprotonation enthalpy (kcal/mol) |
| --- | --- | --- |
| CC(CC(F)c1cc(C(F)F)ncn1)c1ccc(C=N[O-])cc1 | O | 349.0 |

CC(CC(N)=O)(C(=O)O)c1cc2scc(F)c2cc1Cl

| ion formed | atom | deprotonation enthalpy (kcal/mol) |
| --- | --- | --- |
| CC(CC(N)=O)(C(=O)[O-])c1cc2scc(F)c2cc1Cl | O | 325.3 |
| CC([CH-]C(N)=O)(C(=O)O)c1cc2scc(F)c2cc1Cl | C | 345.7 |
| CC(CC([NH-])=O)(C(=O)O)c1cc2scc(F)c2cc1Cl | N | 349.4 |

CC(CC(N)=O)c1nc(Br)nn1C

| ion formed | atom | deprotonation enthalpy (kcal/mol) |
| --- | --- | --- |
| CC(CC([NH-])=O)c1nc(Br)nn1C | N | 348.7 |
| CC([CH-]C(N)=O)c1nc(Br)nn1C | C | 357.6 |

CC(CC(O)c1c(C(=O)O)ccc2c1CCSC2)c1ccccc1

| ion formed | atom | deprotonation enthalpy (kcal/mol) |
| --- | --- | --- |
| CC(CC(O)c1c(C(=O)[O-])ccc2c1CCSC2)c1ccccc1 | O | 325.5 |